# Bonds broken and formed, computed (isolated molecules, 298.15 K, bond dissociation enthalpies in kcal/mol, ±0.5 kcal/mol)

COCCC=C=CC(F)(F)F + O (water) → OC=C=CC(F)(F)F + CCOC; broken C-C in COCCC=C=CC(F)(F)F 82.5, O-H in O (water) 118.6; formed C-O in OC=C=CC(F)(F)F 85.3, C-H in CCOC 102.5; ΔH 201.1 - 187.8 = 13.3 kcal/mol